Bond lengths and angles, calculated (isolated molecules, atoms numbered as in the SMILES, hydrogens last)

CC(C)(C)[C@H](N)[C@H]1CO1

bond: length (Å)
C1-C2: 1.529
C2-C3: 1.527
C2-C4: 1.529
C2-C5: 1.545
C5-N6: 1.459
C5-C7: 1.511
C7-C8: 1.460
C8-O9: 1.436
O9-C7: 1.433

angle: value (degrees)
C1-C2-C3: 109.7
C1-C2-C4: 108.3
C1-C2-C5: 109.7
C3-C2-C4: 109.2
C3-C2-C5: 111.4
C4-C2-C5: 108.5
C2-C5-N6: 111.4
C2-C5-C7: 112.5
N6-C5-C7: 108.5
C5-C7-C8: 122.7
C5-C7-O9: 115.8
C8-C7-O9: 59.5
C7-C8-O9: 59.3
C8-O9-C7: 61.2

CC(C)(C)[C@H](N)Sc1ccc(O[C@@](N)(O)S(N)(=O)=O)c(N)c1Cl

bond: length (Å)
C1-C2: 1.530
C2-C3: 1.528
C2-C4: 1.528
C2-C5: 1.541
C5-N6: 1.439
C5-S7: 1.867
S7-C8: 1.763
C8:C9: 1.396
C9:C10: 1.391
C10:C11: 1.381
C11-O12: 1.385
O12-C13: 1.414
C13-N14: 1.411
C13-O15: 1.383
C13-S16: 1.836
S16-N17: 1.622
S16=O18: 1.423
S16=O19: 1.432
C11:C20: 1.403
C20-N21: 1.369
C20:C22: 1.403
C22-Cl23: 1.730
C22:C8: 1.401

angle: value (degrees)
C1-C2-C3: 108.5
C1-C2-C4: 109.4
C1-C2-C5: 107.8
C3-C2-C4: 109.7
C3-C2-C5: 110.0
C4-C2-C5: 111.4
C2-C5-N6: 112.3
C2-C5-S7: 109.5
N6-C5-S7: 113.3
C5-S7-C8: 98.0
S7-C8-C9: 119.3
S7-C8-C22: 121.9
C9-C8-C22: 118.8
C8-C9-C10: 120.4